# Heats of reaction, computed (gas phase, 298.15 K, ±0.03 eV)

reaction: type | ΔH (eV) | ΔG (eV) | log10 K
O=CC1COC(C(F)(F)F)C1 + chlorine (ClCl) ⇌ O=CC1COC(Cl)(C(F)(F)F)C1 + hydrogen chloride (Cl): chlorination of a saturated carbon | -1.247 | -1.218 | 20.6
CS(=O)(=O)CNC(=O)NCF + chlorine (ClCl) ⇌ O=C(NCF)NCS(=O)(=O)CCl + hydrogen chloride (Cl): chlorination of a saturated carbon | -0.943 | -0.887 | 15.0